Bond dissociation enthalpy by substituent (calculated, isolated molecules, 298.15 K, from a machine-learned potential, ±2 kJ/mol)

substituent	molecule	product	bond dissociation enthalpy (kJ/mol)
H	CCCB(O)O	C[CH]CB(O)O + [H]	405
trifluoromethoxy	OB(O)CCCOC(F)(F)F	OB(O)C[CH]COC(F)(F)F + [H]	405
carbamoyl	NC(=O)CCCB(O)O	NC(=O)C[CH]CB(O)O + [H]	406
hydroxy	OCCCB(O)O	OC[CH]CB(O)O + [H]	406
acetamido	CC(=O)NCCCB(O)O	CC(=O)NC[CH]CB(O)O + [H]	406
formyl	O=CCCCB(O)O	O=CC[CH]CB(O)O + [H]	410
cyano	N#CCCCB(O)O	N#CC[CH]CB(O)O + [H]	414

substituent	molecule	product	bond dissociation enthalpy (kJ/mol)
4-pyridyl	CC(=O)CC(Cl)c1ccncc1	CC(=O)C[C](Cl)c1ccncc1 + [H]	362
cyclopropyl	CC(=O)CC(Cl)C1CC1	CC(=O)C[C](Cl)C1CC1 + [H]	396
2-oxopropyl	CC(=O)CC(Cl)CC(C)=O	CC(=O)C[C](Cl)CC(C)=O + [H]	402
phenoxy	CC(=O)CC(Cl)Oc1ccccc1	CC(=O)C[C](Cl)Oc1ccccc1 + [H]	403
fluoromethyl	CC(=O)CC(Cl)CF	CC(=O)C[C](Cl)CF + [H]	406
H	CC(=O)CCCl	CC(=O)C[CH]Cl + [H]	411

substituent	molecule	product	bond dissociation enthalpy (kJ/mol)
methylsulfonyl	C=CN1CC(S(C)(=O)=O)CC1=O	C=CN1CC(S(C)(=O)=O)[CH]C1=O + [H]	394
acetyl	C=CN1CC(C(C)=O)CC1=O	C=CN1CC(C(C)=O)[CH]C1=O + [H]	395
aminomethyl	C=CN1CC(CN)CC1=O	C=CN1CC(CN)[CH]C1=O + [H]	396
cyclopropyl	C=CN1CC(C2CC2)CC1=O	C=CN1CC(C2CC2)[CH]C1=O + [H]	396
methyl	C=CN1CC(C)CC1=O	C=CN1CC(C)[CH]C1=O + [H]	396
isopropyl	C=CN1CC(C(C)C)CC1=O	C=CN1CC(C(C)C)[CH]C1=O + [H]	397
carboxy	C=CN1CC(C(=O)O)CC1=O	C=CN1CC(C(=O)O)[CH]C1=O + [H]	397
vinyl	C=CC1CC(=O)N(C=C)C1	C=CC1[CH]C(=O)N(C=C)C1 + [H]	397
amino	C=CN1CC(N)CC1=O	C=CN1CC(N)[CH]C1=O + [H]	398
trifluoromethyl	C=CN1CC(C(F)(F)F)CC1=O	C=CN1CC(C(F)(F)F)[CH]C1=O + [H]	400
dimethylamino	C=CN1CC(N(C)C)CC1=O	C=CN1CC(N(C)C)[CH]C1=O + [H]	402
acetoxy	C=CN1CC(OC(C)=O)CC1=O	C=CN1CC(OC(C)=O)[CH]C1=O + [H]	403